# Reaction thermochemistry (calculated, gas phase, 298.15 K, ±0.9 kcal/mol)

reaction,ΔH (kcal/mol)
CC(C)c1ccc(-c2ccc(C#N)cc2)o1 + ClCl -> CC(C)(Cl)c1ccc(-c2ccc(C#N)cc2)o1 + Cl,-30.6
CC(C)c1ccc(-c2ccc(C#N)cc2)o1 + ClCl -> CC(C)c1ccc(-c2ccc(C#N)c(Cl)c2)o1 + Cl,-27.2
CC(C)c1ccc(-c2ccc(C#N)cc2)o1 + C -> CCC + Cc1ccc(-c2ccc(C#N)cc2)o1,4.1
CC(C)c1ccc(-c2ccc(C#N)cc2)o1 + ClCl -> CC(C)c1oc(-c2ccc(C#N)cc2)cc1Cl + Cl,-26.4